Computed conformers (gas phase, atoms numbered as in the SMILES, hydrogens last, machine-learned potential, ±0.4 kJ/mol):

**COC(=O)[C@@H](C=O)CN(C)C**

conformer: shape | energy above the lowest (kJ/mol)
1: C1-O2-C3-O4 1°; O2-C3-C5-C6 108°; C3-C5-C6-O7 -115°; C3-C5-C8-N9 -164°; C5-C8-N9-C10 171° | 0.00
2: C1-O2-C3-O4 -5°; O2-C3-C5-C6 166°; C3-C5-C6-O7 167°; C3-C5-C8-N9 -40°; C5-C8-N9-C10 -68° | 1.31
3: C1-O2-C3-O4 1°; O2-C3-C5-C6 80°; C3-C5-C6-O7 132°; C3-C5-C8-N9 90°; C5-C8-N9-C10 171° | 5.19
4: C1-O2-C3-O4 5°; O2-C3-C5-C6 83°; C3-C5-C6-O7 -2°; C3-C5-C8-N9 175°; C5-C8-N9-C10 -77° | 5.31

**COC(=O)[C@@H](C=O)C[S@@](C)=O**

1: C1-O2-C3-O4 -7°; O2-C3-C5-C6 -144°; C3-C5-C6-O7 167°; C3-C5-C8-S9 -60°; C5-C8-S9-C10 -116° | 0.00
2: C1-O2-C3-O4 0°; O2-C3-C5-C6 56°; C3-C5-C6-O7 119°; C3-C5-C8-S9 159°; C5-C8-S9-C10 -169° | 3.71
3: C1-O2-C3-O4 -3°; O2-C3-C5-C6 73°; C3-C5-C6-O7 130°; C3-C5-C8-S9 72°; C5-C8-S9-C10 -114° | 4.21
4: C1-O2-C3-O4 9°; O2-C3-C5-C6 -87°; C3-C5-C6-O7 134°; C3-C5-C8-S9 72°; C5-C8-S9-C10 -169° | 8.57

**COC(=O)[C@@H](C=O)C[S@](C)=O**

1: C1-O2-C3-O4 0°; O2-C3-C5-C6 66°; C3-C5-C6-O7 126°; C3-C5-C8-S9 75°; C5-C8-S9-C10 169° | 0.00
2: C1-O2-C3-O4 0°; O2-C3-C5-C6 50°; C3-C5-C6-O7 97°; C3-C5-C8-S9 166°; C5-C8-S9-C10 114° | 3.65
3: C1-O2-C3-O4 2°; O2-C3-C5-C6 -139°; C3-C5-C6-O7 142°; C3-C5-C8-S9 128°; C5-C8-S9-C10 73° | 3.72
4: C1-O2-C3-O4 2°; O2-C3-C5-C6 -123°; C3-C5-C6-O7 137°; C3-C5-C8-S9 74°; C5-C8-S9-C10 164° | 4.30

**COC(=O)[C@@H](C=O)Cc1ccccc1**

1: C1-O2-C3-O4 -3°; O2-C3-C5-C6 171°; C3-C5-C6-O7 147°; C3-C5-C8-C9 -48°; C5-C8-C9-C10 95° | 0.00
2: C1-O2-C3-O4 -4°; O2-C3-C5-C6 126°; C3-C5-C6-O7 137°; C3-C5-C8-C9 58°; C5-C8-C9-C10 -94° | 0.46
3: C1-O2-C3-O4 4°; O2-C3-C5-C6 -20°; C3-C5-C6-O7 141°; C3-C5-C8-C9 -51°; C5-C8-C9-C10 89° | 0.46
4: C1-O2-C3-O4 3°; O2-C3-C5-C6 86°; C3-C5-C6-O7 0°; C3-C5-C8-C9 71°; C5-C8-C9-C10 86° | 0.48
5: C1-O2-C3-O4 2°; O2-C3-C5-C6 -87°; C3-C5-C6-O7 133°; C3-C5-C8-C9 63°; C5-C8-C9-C10 76° | 1.99

**COC(=O)C[C@@H](C=O)C(C)C**

1: C1-O2-C3-O4 -1°; O2-C3-C5-C6 155°; C3-C5-C6-C7 147°; C5-C6-C7-O8 -4°; C5-C6-C9-C10 -66° | 0.00
2: C1-O2-C3-O4 -1°; O2-C3-C5-C6 -178°; C3-C5-C6-C7 67°; C5-C6-C7-O8 30°; C5-C6-C9-C10 178° | 0.98
3: C1-O2-C3-O4 -1°; O2-C3-C5-C6 163°; C3-C5-C6-C7 163°; C5-C6-C7-O8 -1°; C5-C6-C9-C10 -74° | 2.25
4: C1-O2-C3-O4 2°; O2-C3-C5-C6 -165°; C3-C5-C6-C7 -65°; C5-C6-C7-O8 -54°; C5-C6-C9-C10 44° | 2.28
5: C1-O2-C3-O4 3°; O2-C3-C5-C6 26°; C3-C5-C6-C7 60°; C5-C6-C7-O8 6°; C5-C6-C9-C10 -67° | 6.99